# Deprotonation enthalpies, calculated (gas phase, 298.15 K, machine-learned potential, ±0.5 kcal/mol)

## N#CCC1OCOO1

ion formed: atom | deprotonation enthalpy (kcal/mol)
- N#C[CH-]C1OCOO1: C | 353.8

## NCC1OCOO1

- [NH-]CC1OCOO1: N | 389.5

## Nc1ccc(C2OCOO2)cc1

- [NH-]c1ccc(C2OCOO2)cc1: N | 357.8

## O=C(O)C1OCOO1

- O=C([O-])C1OCOO1: O | 333.2

## O=C(O)CC1OCOO1

- O=C([O-])CC1OCOO1: O | 338.4
- O=C(O)[CH-]C1OCOO1: C | 352.1

## OB(O)C1OCOO1

- [O-]B(O)C1OCOO1: O | 349.1

## OC1OCOO1

- [O-]C1OCOO1: O | 348.2

## SC1OCOO1

- [S-]C1OCOO1: S | 337.3